**Enthalpies of homolysis of O=C(O)CC1=NNCC1 (calculated, isolated molecules, 298.15 K, from a machine-learned potential, ±2 kJ/mol)**

bond	radicals formed	enthalpy of homolysis (kJ/mol)
C-C	O=[C]O + [CH2]C1=NNCC1	318
C-H	O=C(O)[CH]C1=NNCC1 + [H]	335
C-H	O=C(O)CC1=NNC[CH]1 + [H]	345
N-H	O=C(O)CC1=N[N]CC1 + [H]	363
C-H	O=C(O)CC1=NN[CH]C1 + [H]	378
C-C	[CH2]C(=O)O + [C]1=NNCC1	422
C-O	O=[C]CC1=NNCC1 + [OH]	458
O-H	[O]C(=O)CC1=NNCC1 + [H]	460